# Geometry and vibrations (computed, gas phase, Å, at the energy minimum)

## C=C[C@@H]1NCN[C@@H]1OC(=O)c1nc(C(=O)Oc2cnsn2)cs1, C12H11N5O4S2

Frequencies (harmonic, cm-1): 13, 16, 27, 33, 42, 59, 61, 78, 106, 115, 146, 178, 189, 219, 239, 247, 252, 284, 296, 327, 373, 402, 458, 468, 504, 521, 529, 533, 564, 625, 629, 648, 684, 711, 732, 757, 768, 775, 791, 808, 814, 828, 835, 866, 886, 892, 900, 925, 950, 952, 967, 992, 995, 1025, 1029, 1045, 1095, 1099, 1121, 1128, 1142, 1192, 1225, 1252, 1257, 1300, 1305, 1330, 1338, 1360, 1362, 1367, 1385, 1402, 1412, 1450, 1463, 1486, 1510, 1529, 1541, 1546, 1698, 1756, 1795, 3006, 3034, 3116, 3140, 3156, 3170, 3248, 3261, 3262, 3490, 3610
Zero-point energy: 150.7 kcal/mol
Entropy at 298.15 K (vibrations below 60 cm^-1 counted as 60): 636.8 J/(mol K)
Rotational constants (GHz): 0.314, 0.115, 0.092

34
C12H11N5O4S2
C 1.4066 -2.5940 -2.2088
O 0.5265 1.5787 0.7601
H -1.0864 -1.1483 3.7156
O 2.3506 1.3902 2.0852
H 0.2678 0.8603 3.7615
C 3.1823 -2.0562 -0.5535
H -0.4570 4.4989 0.7535
C 1.6548 1.0255 1.1648
H 0.8642 3.1786 2.0323
N -1.7895 -2.9696 -3.4457
C -1.0336 2.1275 2.5428
S -2.2914 -3.6991 -4.8097
N -2.2418 2.0731 1.7260
C 2.0247 -0.1557 0.3414
H -2.1547 1.2769 1.1020
H 1.1021 -3.3523 -5.0392
C -0.6717 0.8489 3.2217
C 0.0152 2.6893 1.5656
C -0.4909 -2.8422 -3.5550
H -2.7074 3.1536 -0.0033
O 1.9836 -3.5181 -2.7140
H -1.1810 2.9055 3.3015
C 1.9653 -1.7705 -1.1187
C 0.0618 -3.3506 -4.7645
C -2.1711 3.2850 0.9327
H -2.3622 -0.2954 2.6870
N 1.3108 -0.6872 -0.6059
O 0.1625 -2.1781 -2.5530
N -0.7302 3.5320 0.6970
C -1.4121 -0.2569 3.2001
N -0.8547 -3.8625 -5.5616
H 3.8458 -2.8617 -0.8187
S 3.5295 -0.9388 0.6732
H -2.6184 4.1129 1.4875

## C=C[C@@H]1NCN[C@H]1OC(=O)c1nc(C(=O)Oc2cnsn2)cs1, C12H11N5O4S2

Frequencies (harmonic, cm-1): 14, 16, 28, 35, 46, 51, 65, 84, 108, 111, 140, 165, 174, 217, 240, 254, 269, 285, 310, 327, 381, 388, 410, 495, 505, 528, 532, 548, 594, 626, 630, 647, 682, 712, 732, 768, 773, 780, 807, 811, 829, 830, 836, 863, 883, 885, 899, 921, 954, 959, 960, 982, 988, 1016, 1028, 1029, 1072, 1098, 1119, 1126, 1154, 1179, 1224, 1237, 1252, 1275, 1306, 1319, 1341, 1357, 1365, 1368, 1392, 1402, 1420, 1437, 1461, 1486, 1510, 1530, 1542, 1547, 1694, 1751, 1797, 3047, 3083, 3106, 3130, 3150, 3161, 3249, 3256, 3261, 3545, 3614
Zero-point energy: 150.8 kcal/mol
Entropy at 298.15 K (vibrations below 60 cm^-1 counted as 60): 637.2 J/(mol K)
Rotational constants (GHz): 0.351, 0.097, 0.079

34
C12H11N5O4S2
H 1.0382 2.5551 0.6851
C -0.5956 -2.8139 -5.6166
H 1.1186 -4.9816 -0.8578
S 0.7472 -3.5335 1.0884
H -1.0178 4.2231 1.8437
H -1.3202 0.7292 2.9707
O 0.6453 -4.0915 -3.4091
N 0.4888 -0.7947 -5.3796
N -0.5905 -2.4471 -6.8821
C -0.0675 -0.9560 1.6371
S 0.1530 -0.9980 -6.9586
C 0.0252 -1.8549 -4.7684
C -0.7300 3.3774 1.2178
O 0.1066 -1.8906 -3.4026
H 0.5324 4.0533 5.2781
C 0.4403 -2.9518 -1.3444
O 0.1233 -1.1988 2.8082
C 0.5053 1.9104 2.5258
C 0.8164 -3.9980 -0.5407
H -1.0261 -3.7517 -5.3097
C 0.4122 2.4514 3.9245
H 0.8582 4.4559 3.4948
H 0.1792 1.7187 4.6893
H -2.4190 2.4442 2.0351
N -1.5914 2.2144 1.5111
C -0.8096 1.2145 2.1442
C 0.6049 3.7265 4.2513
H 1.3470 1.2210 2.4602
H -0.7997 3.6702 0.1726
N 0.0959 -1.7992 -0.6981
O -0.5261 0.1789 1.1421
C 0.4143 -3.0738 -2.8154
C 0.2097 -1.9693 0.5856
N 0.6315 2.9601 1.5173

## C=C[C@@H]1NCO[C@@]1(O)C#N, C6H8N2O2

Frequencies (harmonic, cm-1): 64, 84, 134, 178, 196, 254, 299, 318, 388, 464, 482, 513, 584, 607, 679, 716, 814, 902, 946, 956, 959, 1011, 1014, 1046, 1129, 1133, 1153, 1178, 1208, 1256, 1315, 1330, 1347, 1369, 1406, 1471, 1493, 1541, 1702, 2292, 3063, 3074, 3148, 3152, 3179, 3246, 3512, 3815
Zero-point energy: 88.8 kcal/mol
Entropy at 298.15 K (vibrations below 60 cm^-1 counted as 60): 402.1 J/(mol K)
Rotational constants (GHz): 1.564, 1.445, 0.960

18
C6H8N2O2
C 0.2461 0.4310 1.5836
H -1.9020 1.4902 -1.2567
C -0.8356 -0.0068 -0.6941
H 0.3940 -1.3406 2.7138
H 1.4684 0.5833 -2.6654
N -2.7481 -1.7547 -0.2207
C 0.2651 -0.2666 2.7162
C -1.9156 -0.9871 -0.4523
N 1.4538 0.3542 -0.5777
H 0.1039 1.5042 1.5986
C 0.3810 -0.2025 0.2437
H 0.1470 0.2187 3.6735
C 1.1236 -0.1018 -1.8972
O -1.3072 1.3006 -0.5250
O -0.3282 -0.2091 -1.9771
H 0.5444 -1.2774 0.3457
H 1.3886 1.3653 -0.5407
H 1.5207 -1.1009 -2.0683

## C=C[C@@H]1NCS[C@@](CN)(OC)[C@@H]1C(=O)Nc1ncsc1C=O, C13H18N4O3S2

Frequencies (harmonic, cm-1): 26, 35, 46, 88, 100, 110, 114, 120, 135, 139, 158, 165, 176, 194, 213, 224, 237, 244, 268, 298, 306, 326, 328, 357, 364, 377, 397, 430, 450, 483, 490, 503, 565, 595, 628, 644, 676, 689, 722, 728, 762, 779, 813, 827, 836, 846, 872, 890, 900, 914, 934, 942, 961, 976, 1001, 1010, 1025, 1038, 1069, 1090, 1113, 1121, 1140, 1155, 1184, 1190, 1195, 1217, 1233, 1257, 1272, 1286, 1298, 1301, 1328, 1333, 1359, 1382, 1395, 1400, 1409, 1436, 1449, 1464, 1465, 1470, 1486, 1494, 1498, 1513, 1524, 1591, 1673, 1692, 1713, 1756, 2955, 2974, 2998, 3023, 3050, 3076, 3093, 3104, 3116, 3143, 3149, 3160, 3230, 3243, 3333, 3496, 3522, 3584
Zero-point energy: 198.2 kcal/mol
Entropy at 298.15 K (vibrations below 60 cm^-1 counted as 60): 637.8 J/(mol K)
Rotational constants (GHz): 0.408, 0.180, 0.158

40
C13H18N4O3S2
C -1.6151 -1.4296 1.4335
H -4.2176 0.8117 -1.8442
H 0.2116 2.6890 2.1319
O 1.2106 1.5378 -1.4542
O 2.4003 -2.0239 2.0022
C 3.4864 -1.7020 -0.0601
S -1.6809 -1.5609 -0.3671
H 4.6424 -0.9904 -3.2447
N 1.4503 -0.3761 -0.2173
H 1.0770 -0.8399 0.6145
C -0.6380 0.7666 1.5352
C 0.3890 1.6226 2.2153
N -0.4683 -0.6460 1.8468
C 0.7818 0.7552 -0.6324
H -0.6648 -0.1207 -2.5764
C 3.3614 -2.2281 1.2804
C -0.5840 0.9839 0.0098
O -2.8865 0.8545 -0.2403
N -1.6119 1.7137 -2.7698
S 4.8273 -2.0873 -1.0708
C -1.5912 0.3574 -2.2596
C 2.6321 -0.8412 -0.7415
H -2.5639 -1.0085 1.7831
H 2.1424 1.8819 3.3333
H -1.6304 1.1205 1.8466
H -2.3478 2.2502 -2.3292
N 3.0198 -0.5175 -2.0087
C -1.7115 0.2331 -0.7313
H -0.2984 -0.7670 2.8375
H 4.2045 -2.8446 1.6326
C -4.1103 0.4377 -0.8244
H -1.5160 -2.4478 1.8033
C 4.1519 -1.0995 -2.2901
H -4.8966 0.8609 -0.2064
C 1.4599 1.1821 2.8738
H -2.4037 -0.2165 -2.7091
H 1.6955 0.1294 2.9547
H -0.7309 2.1674 -2.5609
H -0.7840 2.0416 -0.1671
H -4.1927 -0.6497 -0.8288

## C=C[C@@H]1NCS[C@@](CN)(OC)[C@H]1C(=O)Nc1ncsc1C=O, C13H18N4O3S2

Frequencies (harmonic, cm-1): 20, 30, 61, 77, 82, 92, 104, 122, 144, 155, 158, 178, 186, 206, 218, 227, 241, 255, 272, 290, 304, 317, 329, 344, 363, 377, 401, 425, 440, 467, 501, 509, 541, 592, 597, 622, 669, 687, 698, 730, 744, 767, 793, 811, 838, 845, 860, 870, 890, 904, 943, 960, 968, 998, 1012, 1022, 1032, 1048, 1069, 1088, 1107, 1143, 1144, 1164, 1174, 1178, 1184, 1195, 1215, 1238, 1241, 1299, 1309, 1314, 1328, 1338, 1341, 1359, 1396, 1405, 1413, 1433, 1451, 1463, 1468, 1476, 1477, 1499, 1512, 1516, 1519, 1589, 1646, 1694, 1704, 1788, 2973, 3013, 3029, 3064, 3069, 3078, 3104, 3111, 3128, 3144, 3153, 3168, 3231, 3240, 3489, 3508, 3517, 3610
Zero-point energy: 198.5 kcal/mol
Entropy at 298.15 K (vibrations below 60 cm^-1 counted as 60): 640.9 J/(mol K)
Rotational constants (GHz): 0.447, 0.161, 0.145

40
C13H18N4O3S2
H -0.8311 -2.8694 -2.4962
H 2.9008 -2.4159 1.5322
C -1.9551 3.6839 1.1528
C -0.3463 -0.3534 0.8252
H 2.0590 0.5315 1.7094
N 2.5625 -1.9208 -1.0915
H 3.1923 -1.1307 -1.1737
H 1.3514 -3.1149 -2.2505
C -2.1155 2.6378 2.1318
H 3.1693 -0.4092 2.8351
C -2.7146 1.1961 3.9568
C -1.5346 1.3724 2.1304
H -0.3121 1.6941 0.5456
C 1.9647 -2.2221 -2.3563
C 1.5887 -1.6599 -0.0361
C -1.3546 -2.4744 -1.6238
O -1.2109 3.5920 0.1878
O -1.3471 -1.0600 -1.6340
C -0.1049 -0.3963 -1.6544
H -1.3945 1.2719 -1.3484
H -2.3998 -2.7642 -1.6783
H 1.2887 0.4416 -0.3153
O -0.8439 -1.3163 1.3526
H -0.8940 1.0403 -3.0126
C 0.6683 -0.4555 -0.3058
C 2.5435 -0.4033 1.9546
C -0.5345 1.0503 -1.9787
H -2.5495 4.5966 1.3121
H 1.2033 2.0222 -2.4395
S -3.1363 2.7910 3.5103
H -0.9291 -2.8717 -0.7030
N 0.5031 2.0312 -1.7105
N -0.6406 0.9648 1.1700
C 2.3815 -1.5126 1.2359
N -1.8794 0.5690 3.1750
S 0.9555 -0.8715 -3.0670
H -3.1185 0.7529 4.8536
H 0.9787 -2.5596 0.0617
H 0.1029 2.9570 -1.6548
H 2.7329 -2.4148 -3.1023

## C=C[C@@H]1Nc2c1nnc([N+](=O)[O-])c2/N=C(/N)c1ncncn1, C11H9N9O2

Frequencies (harmonic, cm-1): 26, 40, 43, 56, 66, 74, 88, 97, 154, 176, 204, 210, 251, 301, 317, 333, 341, 349, 365, 398, 419, 463, 489, 512, 522, 538, 565, 592, 626, 639, 676, 682, 706, 720, 736, 745, 787, 806, 827, 850, 866, 918, 950, 954, 978, 1003, 1013, 1013, 1042, 1060, 1090, 1143, 1160, 1175, 1180, 1220, 1248, 1262, 1278, 1292, 1310, 1317, 1335, 1396, 1408, 1413, 1424, 1434, 1465, 1482, 1593, 1600, 1604, 1614, 1625, 1675, 1694, 1737, 3107, 3148, 3156, 3197, 3202, 3246, 3546, 3585, 3715
Zero-point energy: 136.8 kcal/mol
Entropy at 298.15 K (vibrations below 60 cm^-1 counted as 60): 585.2 J/(mol K)
Rotational constants (GHz): 0.414, 0.237, 0.196

31
C11H9N9O2
C -2.4011 -1.2464 0.6828
C 1.0990 1.8692 2.9690
H 0.1806 1.2957 2.8982
C 1.9892 1.8175 1.7799
N 2.6428 -0.7399 1.3342
H 2.9119 2.3734 1.9330
H -4.4352 -2.5373 -1.4493
H -2.2356 -1.1939 1.7504
H -2.2854 -0.2005 -3.7774
N -3.4298 -1.9798 0.2642
H 0.7127 2.5813 4.9130
C -1.8050 -0.6798 -1.3948
O 0.2187 -2.6282 -1.8493
C -3.5991 -1.9759 -1.0553
C 2.1329 0.4459 1.1258
H -0.8345 0.5924 -4.2815
N -1.5563 -0.5704 -0.0935
N -2.8291 -1.3389 -1.9342
H 0.3900 2.6534 0.5520
C 1.6213 -1.2351 -0.6783
N 2.3697 -1.6124 0.3400
C 1.3829 2.5683 4.0664
O 2.3572 -2.8462 -2.1610
C -0.8754 0.0078 -2.3547
C 1.0146 0.0168 -0.9541
C 1.3818 0.8872 0.0451
N 0.3372 0.3393 -2.1135
N -1.4505 0.3068 -3.5413
N 1.3024 2.2217 0.4798
H 2.2999 3.1364 4.1455
N 1.3921 -2.3284 -1.6411